## Deprotonation enthalpies (computed, gas phase, 298.15 K, machine-learned potential, ±0.6 kcal/mol)

### CC(=O)N(C)Cc1ccc(C)cc1

| ion formed | atom | deprotonation enthalpy (kcal/mol) |
| --- | --- | --- |
| [CH2-]C(=O)N(C)Cc1ccc(C)cc1 | C | 372.5 |

### CC(=O)N(C)Cc1ccccc1

| ion formed | atom | deprotonation enthalpy (kcal/mol) |
| --- | --- | --- |
| [CH2-]C(=O)N(C)Cc1ccccc1 | C | 371.9 |

### CC(=O)NCC(=O)N(C)CB(O)O

| ion formed | atom | deprotonation enthalpy (kcal/mol) |
| --- | --- | --- |
| CC(=O)NCC(=O)N(C)CB([O-])O | O | 336.3 |
| CC(=O)[N-]CC(=O)N(C)CB(O)O | N | 343.5 |
| CC(=O)N[CH-]C(=O)N(C)CB(O)O | C | 351.1 |
| [CH2-]C(=O)NCC(=O)N(C)CB(O)O | C | 367.5 |

### CC(=O)NCC(=O)N(C)CBr

| ion formed | atom | deprotonation enthalpy (kcal/mol) |
| --- | --- | --- |
| CC(=O)[N-]CC(=O)N(C)CBr | N | 348.4 |
| [CH2-]C(=O)NCC(=O)N(C)CBr | C | 366.0 |

### CC(=O)NCC(=O)N(C)CC(C)(C)C

| ion formed | atom | deprotonation enthalpy (kcal/mol) |
| --- | --- | --- |
| CC(=O)[N-]CC(=O)N(C)CC(C)(C)C | N | 353.2 |
| CC(=O)N[CH-]C(=O)N(C)CC(C)(C)C | C | 361.8 |
| [CH2-]C(=O)NCC(=O)N(C)CC(C)(C)C | C | 371.1 |

### CC(=O)NCC(=O)N(C)CC(F)(F)F

| ion formed | atom | deprotonation enthalpy (kcal/mol) |
| --- | --- | --- |
| CC(=O)[N-]CC(=O)N(C)CC(F)(F)F | N | 348.6 |
| CC(=O)N[CH-]C(=O)N(C)CC(F)(F)F | C | 356.2 |
| [CH2-]C(=O)NCC(=O)N(C)CC(F)(F)F | C | 365.2 |

### CC(=O)NCC(=O)N(C)CC(F)F

| ion formed | atom | deprotonation enthalpy (kcal/mol) |
| --- | --- | --- |
| CC(=O)[N-]CC(=O)N(C)CC(F)F | N | 348.8 |
| CC(=O)N[CH-]C(=O)N(C)CC(F)F | C | 356.1 |
| [CH2-]C(=O)NCC(=O)N(C)CC(F)F | C | 365.7 |

### CC(=O)NCC(=O)N(C)CC(N)=O

| ion formed | atom | deprotonation enthalpy (kcal/mol) |
| --- | --- | --- |
| CC(=O)[N-]CC(=O)N(C)CC(N)=O | N | 341.4 |
| CC(=O)NCC(=O)N(C)CC([NH-])=O | N | 343.7 |
| CC(=O)NCC(=O)N(C)[CH-]C(N)=O | C | 350.3 |
| CC(=O)N[CH-]C(=O)N(C)CC(N)=O | C | 352.1 |
| [CH2-]C(=O)NCC(=O)N(C)CC(N)=O | C | 359.5 |

### CC(=O)NCC(=O)N(C)CC=O

| ion formed | atom | deprotonation enthalpy (kcal/mol) |
| --- | --- | --- |
| CC(=O)NCC(=O)N(C)[CH-]C=O | C | 337.1 |
| CC(=O)[N-]CC(=O)N(C)CC=O | N | 349.4 |
| CC(=O)N[CH-]C(=O)N(C)CC=O | C | 358.1 |
| [CH2-]C(=O)NCC(=O)N(C)CC=O | C | 367.9 |

### CC(=O)NCC(=O)N(C)CCc1ccccc1

| ion formed | atom | deprotonation enthalpy (kcal/mol) |
| --- | --- | --- |
| CC(=O)[N-]CC(=O)N(C)CCc1ccccc1 | N | 353.6 |
| CC(=O)N[CH-]C(=O)N(C)CCc1ccccc1 | C | 361.2 |
| [CH2-]C(=O)NCC(=O)N(C)CCc1ccccc1 | C | 370.4 |

### CC(=O)NCC(=O)N(C)CCl

| ion formed | atom | deprotonation enthalpy (kcal/mol) |
| --- | --- | --- |
| CC(=O)[N-]CC(=O)N(C)CCl | N | 349.2 |
| CC(=O)N[CH-]C(=O)N(C)CCl | C | 351.6 |
| [CH2-]C(=O)NCC(=O)N(C)CCl | C | 366.7 |

### CC(=O)NCC(=O)N(C)CF

| ion formed | atom | deprotonation enthalpy (kcal/mol) |
| --- | --- | --- |
| CC(=O)[N-]CC(=O)N(C)CF | N | 349.6 |
| CC(=O)N[CH-]C(=O)N(C)CF | C | 357.5 |
| [CH2-]C(=O)NCC(=O)N(C)CF | C | 368.1 |